**Vibrations of CN(c1ncn[nH]1)[C@H]1CO[C@H]2COCC[C@@H]2C1, C11H18N4O2, calculated (gas phase, harmonic)**

Frequencies (harmonic, cm-1): 30, 54, 67, 86, 115, 171, 188, 222, 237, 278, 298, 320, 352, 365, 382, 401, 445, 466, 496, 531, 563, 614, 645, 667, 728, 769, 783, 820, 848, 874, 900, 915, 922, 948, 975, 983, 998, 1027, 1043, 1057, 1084, 1111, 1118, 1124, 1134, 1146, 1155, 1162, 1174, 1189, 1208, 1228, 1232, 1264, 1270, 1297, 1301, 1310, 1326, 1333, 1343, 1352, 1360, 1372, 1384, 1397, 1408, 1411, 1416, 1428, 1438, 1464, 1487, 1496, 1498, 1504, 1508, 1511, 1519, 1538, 1612, 2960, 2968, 2989, 3012, 3013, 3015, 3024, 3034, 3057, 3087, 3091, 3114, 3114, 3121, 3125, 3164, 3268, 3592
Zero-point energy: 795.2 kJ/mol
Entropy at 298.15 K (vibrations below 60 cm^-1 counted as 60): 502.1 J/(mol K)
Rotational constants (GHz): 0.908, 0.317, 0.276